## Bonds broken and formed, calculated (isolated molecules, 298.15 K, bond dissociation enthalpies in kcal/mol, from a machine-learned potential, ±0.5 kcal/mol)

CC(C)c1nc(C#N)cs1 + ClCl → CC(C)c1nc(C#N)c(Cl)s1 + Cl; broken C-H in CC(C)c1nc(C#N)cs1 119.7, Cl-Cl in ClCl 57.8; formed C-Cl in CC(C)c1nc(C#N)c(Cl)s1 97.9, H-Cl in Cl 103.0; ΔH 177.5 - 200.9 = -23.4 kcal/mol

CC(C)c1nc(C(F)(F)F)cs1 + CCl → C + CC(C)c1nc(C(F)(F)F)c(Cl)s1; broken H-C in CC(C)c1nc(C(F)(F)F)cs1 119.9, C-Cl in CCl 83.6; formed H-C in C 104.7, C-Cl in CC(C)c1nc(C(F)(F)F)c(Cl)s1 95.9; ΔH 203.5 - 200.6 = 2.9 kcal/mol

CC(C)c1nc(C(N)=O)cs1 + Cl → CC(C)Cl + NC(=O)c1cscn1; broken C-C in CC(C)c1nc(C(N)=O)cs1 103.5, Cl-H in Cl 103.0; formed C-Cl in CC(C)Cl 85.3, C-H in NC(=O)c1cscn1 112.3; ΔH 206.5 - 197.6 = 8.9 kcal/mol

CC(C)c1nc(C2CC2)cs1 + BrBr → BrC1CC1 + CC(C)c1nc(Br)cs1; broken C-C in CC(C)c1nc(C2CC2)cs1 116.7, Br-Br in BrBr 46.0; formed C-Br in BrC1CC1 77.5, C-Br in CC(C)c1nc(Br)cs1 82.1; ΔH 162.7 - 159.6 = 3.1 kcal/mol

CC(C)c1nc(CN)cs1 + BrBr → CC(C)Br + NCc1csc(Br)n1; broken C-C in CC(C)c1nc(CN)cs1 102.5, Br-Br in BrBr 46.0; formed C-Br in CC(C)Br 71.2, C-Br in NCc1csc(Br)n1 78.4; ΔH 148.5 - 149.6 = -1.1 kcal/mol

CC(C)c1nc(CO)cs1 + C → CCO + CC(C)c1nccs1; broken C-C in CC(C)c1nc(CO)cs1 102.8, C-H in C 104.7; formed C-C in CCO 87.0, C-H in CC(C)c1nccs1 114.1; ΔH 207.5 - 201.1 = 6.4 kcal/mol

CC(C)c1nc(Cc2ccccc2)cs1 + OO → CC(C)O + Oc1nc(Cc2ccccc2)cs1; broken C-C in CC(C)c1nc(Cc2ccccc2)cs1 102.3, O-O in OO 50.1; formed C-O in CC(C)O 95.4, C-O in Oc1nc(Cc2ccccc2)cs1 112.1; ΔH 152.4 - 207.5 = -55.1 kcal/mol